Geometry, calculated (gas phase, Å, at the energy minimum)

30
C13H15ClO
H -0.795 -2.637 2.606
C 0.925 2.170 0.599
H 0.494 -3.417 0.708
H 1.050 -3.213 -1.582
C 1.460 -1.180 -1.062
C -1.044 -2.276 1.619
C -2.149 -1.296 1.479
C 1.474 0.943 0.259
O -0.630 -2.380 -0.698
H 1.402 2.775 1.359
H 3.154 -2.426 -1.211
H -1.531 3.760 1.285
H -1.762 2.143 -1.440
H 0.125 -2.035 -2.522
C -0.335 -2.727 0.585
C -0.881 3.918 0.423
H -1.486 4.341 -0.376
H 2.362 0.597 0.770
C 0.520 -2.258 -1.532
C 0.875 0.130 -0.707
H -2.274 -0.985 0.448
C 2.771 -1.440 -0.985
C -0.302 0.584 -1.306
H -3.089 -1.673 1.872
H -0.126 4.650 0.707
Cl -1.795 0.193 2.430
C -0.250 2.624 0.000
C -0.849 1.813 -0.961
H -0.801 -0.024 -2.048
H 3.488 -0.677 -0.719

Structure: C=C(CO/C=C\CCl)c1ccc(C)cc1

19
C5H10ClNO2
C -0.423 1.058 -0.080
O 0.786 1.624 -0.575
H -0.140 -2.001 0.896
H 1.609 0.223 1.771
H 1.167 -1.160 -2.309
H -1.288 1.591 -0.478
H 0.940 1.228 -1.441
H -1.467 -0.236 -2.155
H -0.869 -1.844 -1.694
H 0.115 2.058 1.768
Cl -1.922 0.974 2.179
C 0.336 -1.073 0.581
C -0.657 -0.775 -1.671
N -0.560 -0.349 -0.321
C 0.569 -0.097 1.750
O 0.500 -0.494 -2.483
H 0.318 -0.526 2.715
H 1.293 -1.322 0.111
C -0.305 1.117 1.433

Structure: OCN1CC[C@H](Cl)[C@H]1O

19
C5H10ClNO2
H 1.492 0.893 -1.537
O -1.848 -0.502 -1.786
H 1.277 1.194 1.639
C 1.721 -0.403 0.220
C -0.479 0.222 0.890
C -1.436 0.754 -1.283
C 0.957 0.184 1.401
H 1.668 -1.488 0.269
H -1.209 1.358 -2.158
H -1.011 -1.455 1.752
C 0.943 0.122 -0.998
H -2.241 1.232 -0.719
H 2.766 -0.106 0.224
H -1.120 0.894 1.463
N -0.281 0.711 -0.430
H 0.709 -0.685 -1.692
O -1.065 -1.084 0.865
H -1.965 -1.078 -1.023
Cl 1.123 -0.762 2.902

Structure: OCN1CC[C@H](Cl)[C@@H]1O

53
C17H32NO2P
H -1.751 0.151 3.446
H -0.685 2.186 2.419
H -1.708 -1.398 -0.412
H 3.082 1.305 0.402
H -1.056 0.873 0.324
H -0.450 -2.091 0.624
C -1.161 -1.267 0.522
H 1.877 3.426 -4.925
H 1.017 2.057 1.960
H 3.729 1.870 -5.590
H 4.325 0.840 -0.769
H 3.161 3.393 -3.724
C -2.673 -2.538 2.140
H -2.889 -0.504 1.507
C 1.373 2.384 -3.115
C 2.611 0.243 -2.736
H -0.800 -1.315 3.504
H -5.230 -4.290 4.284
O 1.683 -0.833 -0.199
C 3.725 1.672 -0.398
H 2.206 1.019 -5.385
H 0.886 -0.426 2.225
C 2.374 2.796 -4.186
H 0.506 1.623 3.590
H 0.539 1.844 -3.571
H 4.384 2.442 -0.007
H 4.457 1.168 -3.336
C 2.001 1.472 -2.062
H 0.971 3.263 -2.606
C -0.389 0.047 0.594
H 4.016 -0.244 -4.281
C 3.617 0.653 -3.807
C -5.217 -1.590 2.862
C -0.027 0.157 2.088
C -1.186 -0.549 2.830
C -4.428 -4.175 3.555
P -3.780 -2.457 3.615
C -2.074 -1.195 1.747
C 0.220 1.587 2.539
H -3.634 -4.873 3.819
H -5.501 -2.033 1.905
H 0.227 1.823 -1.018
C 2.987 1.569 -4.850
H -4.983 -0.537 2.712
H -6.065 -1.647 3.544
H -4.809 -4.428 2.565
N 0.937 1.119 -1.129
H -1.862 -3.232 2.382
H -3.230 -2.967 1.299
O 2.976 2.287 -1.430
H 1.791 -0.319 -3.189
C 0.849 0.054 -0.281
H 3.059 -0.414 -1.998

Structure: COC1(NC(=O)[C@H]2C[C@@H](CP(C)C)C[C@@H]2C)CCCCC1

32
C12H15F2N3
F 0.032 -1.966 2.114
H 1.577 -0.073 2.246
C 0.437 -0.287 0.514
H -1.935 3.662 2.085
H -0.585 0.449 -2.630
C 0.403 -2.428 -2.395
H -0.319 -3.014 -1.833
C -0.177 0.699 -0.502
H -2.209 1.006 0.214
H -1.389 -0.723 -1.592
H 1.634 -2.356 -4.103
C -0.607 -1.124 1.253
H 0.621 -3.889 -3.899
C 1.314 -1.186 -0.368
H -1.499 2.404 -0.582
C -0.302 3.085 3.291
H 0.660 1.362 -0.746
H 1.328 -2.213 -0.007
C 0.911 -2.918 -3.525
C -0.473 -0.150 -1.726
H 1.501 -0.630 -2.455
C -0.725 2.039 1.396
H -0.414 3.786 4.099
C -1.280 1.573 0.093
N 0.641 2.172 3.200
N 1.172 0.489 1.510
C 0.748 -1.095 -1.816
F -1.320 -1.917 0.405
H 2.335 -0.809 -0.330
N -1.151 3.054 2.233
C 0.380 1.527 2.022
H -1.309 -0.530 1.835

Structure: C=C[C@H]1C[C@H]2Cc3[nH]cnc3N[C@]2(C(F)F)C1